## Computed vibrations (gas phase, harmonic)

### C=C/C=C(/O)C[SiH3], C5H10OSi

Harmonic vibrations (cm^-1): 29, 109, 114, 159, 210, 222, 370, 429, 470, 498, 542, 551, 611, 666, 778, 839, 861, 882, 899, 940, 964, 969, 992, 1009, 1120, 1193, 1198, 1228, 1264, 1325, 1407, 1458, 1482, 1652, 1711, 2250, 2258, 2270, 3062, 3124, 3135, 3149, 3169, 3246, 3822
Zero-point energy: 83.8 kcal/mol
Entropy at 298.15 K (vibrations below 60 cm^-1 counted as 60): 390.7 J/(mol K)
Rotational constants (GHz): 3.009, 1.259, 0.968

### C=C/C=C(\O)Cc1ccc(OC)cc1, C12H14O2

Harmonic vibrations (cm^-1): 18, 34, 62, 96, 135, 151, 176, 204, 234, 262, 324, 351, 368, 380, 405, 425, 452, 524, 529, 558, 642, 672, 689, 728, 775, 826, 839, 844, 863, 894, 907, 935, 956, 985, 992, 1029, 1032, 1081, 1126, 1154, 1183, 1192, 1196, 1214, 1220, 1228, 1281, 1303, 1317, 1326, 1339, 1361, 1377, 1453, 1465, 1477, 1480, 1507, 1517, 1553, 1629, 1657, 1665, 1738, 3022, 3031, 3091, 3094, 3145, 3161, 3171, 3176, 3178, 3186, 3207, 3221, 3241, 3790
Zero-point energy: 145.9 kcal/mol
Entropy at 298.15 K (vibrations below 60 cm^-1 counted as 60): 488.8 J/(mol K)
Rotational constants (GHz): 2.110, 0.264, 0.253